**Geometry and vibrations (computed, gas phase, Å, at the energy minimum)**

Nc1ccnc(C=O)n1, C5H5N3O

14
C5H5N3O
N 2.366 0.528 0.093
O -0.822 -3.236 0.655
N 0.500 -0.797 0.224
C -1.440 -2.254 0.333
H 0.605 2.481 -0.538
N -1.691 0.041 -0.236
H -1.842 2.044 -0.719
C 0.195 1.499 -0.352
C -1.153 1.253 -0.454
H -2.531 -2.257 0.190
H 2.846 -0.243 0.522
H 2.772 1.439 0.191
C 1.015 0.411 0.001
C -0.820 -0.908 0.090

Frequencies (harmonic, cm-1): 83, 192, 200, 209, 340, 400, 435, 475, 495, 562, 640, 696, 783, 785, 842, 993, 999, 999, 1023, 1115, 1120, 1253, 1297, 1378, 1405, 1439, 1510, 1605, 1627, 1662, 1781, 2982, 3184, 3208, 3604, 3735
Zero-point energy: 64.4 kcal/mol
Entropy at 298.15 K (vibrations below 60 cm^-1 counted as 60): 360.7 J/(mol K)
Rotational constants (GHz): 3.052, 1.399, 0.960

Nc1nccc(C(F)(F)F)n1, C5H4F3N3

15
C5H4F3N3
F 1.969 0.630 2.121
N -2.563 0.990 0.155
C 0.796 0.059 0.167
C 2.061 0.605 0.793
H -3.436 0.558 -0.079
C 0.811 -1.066 -0.635
N -1.554 -0.800 -0.872
F 3.121 -0.145 0.475
C -1.433 0.284 -0.087
H 1.714 -1.608 -0.855
N -0.301 0.747 0.456
H -0.524 -2.327 -1.765
C -0.431 -1.453 -1.133
F 2.307 1.846 0.378
H -2.535 1.679 0.881

Frequencies (harmonic, cm-1): 30, 124, 174, 182, 305, 325, 332, 356, 456, 464, 523, 540, 586, 608, 682, 730, 777, 812, 846, 944, 1006, 1008, 1051, 1132, 1180, 1211, 1221, 1254, 1355, 1382, 1493, 1502, 1627, 1628, 1657, 3182, 3250, 3622, 3758
Zero-point energy: 61.9 kcal/mol
Entropy at 298.15 K (vibrations below 60 cm^-1 counted as 60): 393.3 J/(mol K)
Rotational constants (GHz): 2.209, 0.789, 0.647

Nc1nccc(Cl)n1, C4H4ClN3

12
C4H4ClN3
C 0.517 0.741 0.357
N 1.139 -0.440 0.453
H 1.974 1.661 1.410
H 0.974 -2.437 0.013
C -1.300 -0.090 -0.672
N 1.180 1.829 0.822
C -0.768 -1.372 -0.653
H 0.649 2.669 0.952
H -1.292 -2.217 -1.065
N -0.694 0.968 -0.182
C 0.480 -1.477 -0.059
Cl -2.857 0.165 -1.375

Frequencies (harmonic, cm-1): 168, 195, 260, 343, 419, 449, 454, 518, 598, 667, 724, 804, 817, 943, 1002, 1004, 1052, 1140, 1212, 1243, 1364, 1461, 1490, 1598, 1619, 1651, 3183, 3248, 3618, 3752
Zero-point energy: 52.9 kcal/mol
Entropy at 298.15 K (vibrations below 60 cm^-1 counted as 60): 342.3 J/(mol K)
Rotational constants (GHz): 3.671, 1.289, 0.954

Nc1nccc([N+](=O)[O-])n1, C4H4N4O2

14
C4H4N4O2
H 0.287 -1.217 2.231
N -0.308 0.861 -0.341
H 1.073 -2.623 0.272
N 0.636 -1.193 -1.127
N -0.741 1.272 1.953
O -0.647 0.842 3.095
H -0.377 1.373 -2.741
H 0.305 -0.112 -3.316
C 0.251 -0.871 1.214
N 0.133 0.529 -2.566
C -0.237 0.373 0.872
O -1.202 2.347 1.632
C 0.147 0.046 -1.304
C 0.680 -1.626 0.126

Frequencies (harmonic, cm-1): 26, 157, 190, 216, 279, 381, 409, 444, 525, 549, 578, 602, 703, 774, 805, 842, 851, 960, 1008, 1009, 1048, 1130, 1208, 1271, 1367, 1379, 1472, 1501, 1596, 1616, 1644, 1676, 3189, 3269, 3624, 3761
Zero-point energy: 60.1 kcal/mol
Entropy at 298.15 K (vibrations below 60 cm^-1 counted as 60): 374.0 J/(mol K)
Rotational constants (GHz): 2.873, 1.051, 0.770

O=C(O)c1ccnc(Br)n1, C5H3BrN2O2

13
C5H3BrN2O2
N -0.391 0.792 0.676
O -0.968 -2.672 0.481
H -1.646 -0.154 1.939
C -0.237 -0.435 0.171
O -1.781 -1.113 1.856
H 1.946 0.279 -2.268
C -1.026 -1.530 0.842
H 0.693 -1.705 -1.287
C 0.594 -0.703 -0.902
Br 0.097 3.481 0.782
C 0.309 1.749 0.083
C 1.272 0.387 -1.430
N 1.137 1.624 -0.942

Frequencies (harmonic, cm-1): 72, 136, 151, 165, 285, 328, 386, 430, 524, 544, 656, 716, 732, 754, 809, 858, 891, 1005, 1016, 1094, 1161, 1197, 1224, 1297, 1366, 1411, 1464, 1594, 1622, 1841, 3196, 3239, 3642
Zero-point energy: 51.2 kcal/mol
Entropy at 298.15 K (vibrations below 60 cm^-1 counted as 60): 388.4 J/(mol K)
Rotational constants (GHz): 2.049, 0.526, 0.418

O=C(O)c1ccnc(O)n1, C5H4N2O3

14
C5H4N2O3
H -0.495 2.058 1.127
C -2.083 -0.145 0.759
C 1.293 1.360 0.105
C 1.142 -0.714 -0.779
O -2.573 -1.336 0.420
O -2.701 0.677 1.375
C -0.665 0.085 0.300
N 1.880 0.374 -0.574
H 1.893 2.244 0.271
O 1.700 -1.718 -1.456
H -1.871 -1.801 -0.068
C -0.008 1.270 0.577
H 2.594 -1.436 -1.680
N -0.106 -0.919 -0.377

Frequencies (harmonic, cm-1): 81, 154, 190, 207, 372, 427, 445, 547, 550, 579, 613, 665, 729, 777, 793, 817, 882, 980, 1014, 1016, 1092, 1167, 1217, 1252, 1306, 1375, 1416, 1491, 1502, 1630, 1646, 1841, 3195, 3248, 3631, 3800
Zero-point energy: 61.0 kcal/mol
Entropy at 298.15 K (vibrations below 60 cm^-1 counted as 60): 366.7 J/(mol K)
Rotational constants (GHz): 2.785, 1.033, 0.754